## Computed isomers (isolated molecules, 298.15 K, from a machine-learned potential, ±0.2 kcal/mol)

### C10H10FN

| isomer | relative enthalpy (kcal/mol) |
| --- | --- |
| Nc1ccc(/C=C/C=C\F)cc1 | 0.0 |
| Nc1ccc(/C=C/C=C/F)cc1 | 0.6 |
| Nc1ccc(/C=C\C=C/F)cc1 | 2.4 |
| Nc1ccc(/C=C\C=C\F)cc1 | 2.8 |

### C9H16N2O2

| isomer | relative enthalpy (kcal/mol) |
| --- | --- |
| CC(=O)N[C@H]1N[C@@H]2CCC[C@@H]2CO1 | 0.0 |
| CC(=O)N[C@H]1N[C@H]2CCC[C@H]2CO1 | 0.1 |
| CC(=O)N[C@H]1N[C@H]2CCC[C@@H]2CO1 | 1.4 |
| CC(=O)N[C@H]1N[C@@H]2CCC[C@H]2CO1 | 2.5 |

### C8H9N9O2S

| isomer | relative enthalpy (kcal/mol) |
| --- | --- |
| CC(=O)N(C(N)=O)c1nc(/C=N/c2nnsn2)n(C)n1 | 0.0 |
| CC(=O)N(C(N)=O)c1nc(/C=N\c2nnsn2)n(C)n1 | 4.8 |